Calculated bond lengths and angles (isolated molecules, atoms numbered as in the SMILES, hydrogens last):

CCOC[C@@H](C)c1cnc[nH]1

bond: length (Å)
C1-C2: 1.508
C2-O3: 1.416
O3-C4: 1.416
C4-C5: 1.520
C5-C6: 1.523
C5-C7: 1.495
C7:C8: 1.371
C8:N9: 1.378
N9:C10: 1.311
C10:N11: 1.358
N11:C7: 1.376

angle: value (degrees)
C1-C2-O3: 108.6
C2-O3-C4: 111.9
O3-C4-C5: 109.5
C4-C5-C6: 109.8
C4-C5-C7: 111.8
C6-C5-C7: 110.8
C5-C7-C8: 132.9
C5-C7-N11: 122.4
C8-C7-N11: 104.7
C7-C8-N9: 110.9
C8-N9-C10: 104.9
N9-C10-N11: 111.9
C10-N11-C7: 107.6

CCOC[C@@H](C)c1ncoc1N[C@@H]1C[C@@H]1Cl

bond: length (Å)
C1-C2: 1.509
C2-O3: 1.416
O3-C4: 1.419
C4-C5: 1.519
C5-C6: 1.529
C5-C7: 1.498
C7:N8: 1.401
N8:C9: 1.283
C9:O10: 1.361
O10:C11: 1.364
C11-N12: 1.380
N12-C13: 1.427
C13-C14: 1.498
C14-C15: 1.501
C15-Cl16: 1.748
C11:C7: 1.360
C15-C13: 1.509

angle: value (degrees)
C1-C2-O3: 108.4
C2-O3-C4: 111.8
O3-C4-C5: 110.7
C4-C5-C6: 111.4
C4-C5-C7: 114.5
C6-C5-C7: 111.9
C5-C7-N8: 119.7
C5-C7-C11: 132.7
N8-C7-C11: 107.5
C7-N8-C9: 105.2
N8-C9-O10: 114.4
C9-O10-C11: 104.1
O10-C11-N12: 115.9
O10-C11-C7: 108.8

CCOC[C@@H](C)c1ncoc1N[C@@H]1C[C@H]1Cl

bond: length (Å)
C1-C2: 1.509
C2-O3: 1.419
O3-C4: 1.418
C4-C5: 1.523
C5-C6: 1.530
C5-C7: 1.497
C7:N8: 1.401
N8:C9: 1.283
C9:O10: 1.359
O10:C11: 1.364
C11-N12: 1.384
N12-C13: 1.431
C13-C14: 1.504
C14-C15: 1.496
C15-Cl16: 1.750
C11:C7: 1.362
C15-C13: 1.493

angle: value (degrees)
C1-C2-O3: 107.9
C2-O3-C4: 114.0
O3-C4-C5: 115.4
C4-C5-C6: 108.4
C4-C5-C7: 113.8
C6-C5-C7: 110.4
C5-C7-N8: 119.2
C5-C7-C11: 133.2
N8-C7-C11: 107.6
C7-N8-C9: 105.2
N8-C9-O10: 114.4
C9-O10-C11: 104.2
O10-C11-N12: 116.2
O10-C11-C7: 108.6

CCOC[C@@H](COC(F)(F)F)[C@]1(NC(=O)CN)CCC(Cl)(Cl)C1

bond: length (Å)
C1-C2: 1.508
C2-O3: 1.419
O3-C4: 1.406
C4-C5: 1.521
C5-C6: 1.517
C6-O7: 1.446
O7-C8: 1.334
C8-F9: 1.339
C8-F10: 1.337
C8-F11: 1.326
C5-C12: 1.545
C12-N13: 1.460
N13-C14: 1.349
C14=O15: 1.222
C14-C16: 1.525
C16-N17: 1.460
C12-C18: 1.538
C18-C19: 1.526
C19-C20: 1.539
C20-Cl21: 1.791
C20-Cl22: 1.786
C20-C23: 1.539
C23-C12: 1.538

angle: value (degrees)
C1-C2-O3: 108.0
C2-O3-C4: 112.1
O3-C4-C5: 108.3
C4-C5-C6: 110.1
C4-C5-C12: 114.4
C6-C5-C12: 113.7
C5-C6-O7: 108.8
C6-O7-C8: 115.2
O7-C8-F9: 112.7
O7-C8-F10: 112.9
O7-C8-F11: 108.1
F9-C8-F10: 106.6
F9-C8-F11: 108.1
F10-C8-F11: 108.2

CCOC[C@@H](O)[C@H]1CCCNC1

bond: length (Å)
C1-C2: 1.508
C2-O3: 1.414
O3-C4: 1.414
C4-C5: 1.513
C5-O6: 1.420
C5-C7: 1.522
C7-C8: 1.528
C8-C9: 1.524
C9-C10: 1.525
C10-N11: 1.459
N11-C12: 1.460
C12-C7: 1.533

angle: value (degrees)
C1-C2-O3: 108.5
C2-O3-C4: 112.4
O3-C4-C5: 106.8
C4-C5-O6: 109.6
C4-C5-C7: 113.6
O6-C5-C7: 108.7
C5-C7-C8: 110.6
C5-C7-C12: 113.4
C8-C7-C12: 109.5
C7-C8-C9: 111.2
C8-C9-C10: 110.2
C9-C10-N11: 113.5
C10-N11-C12: 111.9
N11-C12-C7: 113.8

CCOC[C@@H](OC)c1nnsc1Cl

bond: length (Å)
C1-C2: 1.508
C2-O3: 1.415
O3-C4: 1.406
C4-C5: 1.515
C5-O6: 1.410
O6-C7: 1.413
C5-C8: 1.502
C8:N9: 1.366
N9:N10: 1.284
N10:S11: 1.688
S11:C12: 1.695
C12-Cl13: 1.703
C12:C8: 1.370

angle: value (degrees)
C1-C2-O3: 108.2
C2-O3-C4: 112.0
O3-C4-C5: 107.2
C4-C5-O6: 106.6
C4-C5-C8: 110.8
O6-C5-C8: 111.8
C5-O6-C7: 112.7
C5-C8-N9: 120.0
C5-C8-C12: 127.5
N9-C8-C12: 112.5
C8-N9-N10: 114.9
N9-N10-S11: 111.6
N10-S11-C12: 92.0
S11-C12-Cl13: 123.7